**Bonds broken and formed (calculated, gas phase, 298.15 K, bond dissociation enthalpies in kJ/mol, ±2 kJ/mol)**

CS(=O)(=O)Oc1ccc(O)cc1 + chloromethane (CCl) -> methane (C) + CS(=O)(=O)Oc1ccc(O)c(Cl)c1: ΔH -23 kJ/mol
  broken: H-C in CS(=O)(=O)Oc1ccc(O)cc1 476, C-Cl in chloromethane (CCl) 350
  formed: H-C in methane (C) 438, C-Cl in CS(=O)(=O)Oc1ccc(O)c(Cl)c1 411